Calculated positions (Å), relaxed molecules. Atoms in the order of the SMILES, hydrogens last

**COC(=O)[C@](O)(C[Si](C)(C)C)OC**

31
COC(=O)[C@](O)(C[Si](C)(C)C)OC
C 0.109 2.707 2.355
O -0.084 1.376 1.854
C 1.017 0.800 1.389
O 2.103 1.323 1.352
C 0.793 -0.646 0.925
O 1.851 -1.000 0.086
C -0.506 -0.858 0.173
Si -0.675 -0.005 -1.506
C -0.036 1.751 -1.462
C 0.237 -0.980 -2.807
C -2.503 0.014 -1.895
O 0.859 -1.334 2.160
C 0.726 -2.742 2.068
H 0.809 2.693 3.186
H -0.869 3.039 2.680
H 0.497 3.349 1.568
H 2.627 -0.533 0.421
H -1.331 -0.567 0.823
H -0.610 -1.929 -0.020
H -0.581 2.359 -0.739
H 1.026 1.795 -1.215
H -0.165 2.210 -2.444
H 0.104 -0.535 -3.794
H -0.127 -2.008 -2.852
H 1.303 -1.012 -2.583
H -2.914 -0.997 -1.907
H -3.055 0.588 -1.150
H -2.696 0.461 -2.870
H -0.314 -3.033 1.910
H 1.065 -3.140 3.019
H 1.346 -3.144 1.267

**C=CCC[C@H](N=O)N(C)C**

24
C=CCC[C@H](N=O)N(C)C
C 0.522 1.960 -3.441
C 0.974 1.337 -2.355
C 0.147 0.457 -1.472
C 0.071 1.008 -0.050
C -0.738 0.114 0.879
N -0.668 0.757 2.237
O -1.615 1.471 2.471
N -0.282 -1.248 0.937
C -1.142 -2.073 1.772
C 1.119 -1.423 1.288
H 1.166 2.591 -4.038
H -0.505 1.850 -3.764
H 2.011 1.474 -2.060
H -0.858 0.360 -1.883
H 0.573 -0.548 -1.440
H 1.074 1.155 0.356
H -0.408 1.989 -0.062
H -1.789 0.120 0.580
H -1.054 -1.844 2.842
H -2.180 -1.929 1.474
H -0.885 -3.120 1.625
H 1.361 -1.067 2.295
H 1.757 -0.907 0.574
H 1.353 -2.486 1.233